Calculated positions (Å) and forces (eV/Å, ±0.009), distorted molecules. Atoms in the order of the SMILES, hydrogens last

**C[Si](C)(C)/C=C\[C@@H]1C[C@H]1F**

Energy above the relaxed shape: 11.62 eV

C1: at (1.34, -1.37, -0.29); force (7.19, -1.54, 6.98)
Si2: at (0.27, -0.68, 1.06); force (0.64, 1.26, 0.52)
C3: at (-1.39, -1.50, 1.02); force (-1.35, -2.43, 1.70)
C4: at (1.00, -1.04, 2.75); force (3.04, -3.10, -2.52)
C5: at (0.18, 1.29, 0.96); force (-0.05, -5.47, -0.15)
C6: at (0.06, 1.96, -0.17); force (-0.10, -1.72, 12.81)
C7: at (0.18, 1.67, -1.34); force (0.86, -9.58, -20.44)
C8: at (-0.92, 2.10, -2.55); force (9.71, -16.33, -4.27)
C9: at (-1.24, 0.57, -1.95); force (9.76, 9.29, -6.75)
F10: at (-0.83, -0.17, -2.94); force (0.10, -3.00, -1.04)
H11: at (0.95, -1.37, -1.15); force (-2.86, 0.86, -7.19)
H12: at (1.60, -2.56, -0.20); force (-0.37, 2.69, 0.47)
H13: at (2.57, -0.72, -0.25); force (-3.87, -2.05, -0.36)
H14: at (-1.23, -2.72, 1.25); force (-0.28, 3.16, -0.70)
H15: at (-1.94, -1.44, 0.02); force (0.29, 0.08, 1.64)
H16: at (-1.98, -1.13, 2.01); force (0.86, -0.71, -2.68)
H17: at (1.05, -2.23, 2.79); force (0.08, 2.30, -0.09)
H18: at (2.13, -0.70, 2.73); force (-2.41, -0.40, 0.66)
H19: at (0.39, -0.82, 3.56); force (-0.61, 1.04, 1.61)
H20: at (0.00, 1.64, 1.92); force (-0.08, 1.65, 1.59)
H21: at (-0.01, 2.85, 0.03); force (-1.24, 9.43, 1.70)
H22: at (1.16, 0.76, -1.91); force (-2.75, 2.97, 2.01)
H23: at (-1.29, 2.76, -2.18); force (-8.45, 14.04, 6.82)
H24: at (-0.51, 2.08, -3.61); force (-0.87, 0.16, 1.76)
H25: at (-1.92, 0.36, -1.37); force (-7.24, -2.61, 5.93)

**CSCOC(=O)OCNC(C)=O**

Energy above the relaxed shape: 1.42 eV

C1: at (-0.72, 1.00, 4.06); force (-1.99, -1.96, 0.19)
S2: at (0.81, 1.87, 3.87); force (0.19, 0.11, -0.19)
C3: at (1.33, 1.06, 2.38); force (2.30, 1.43, -1.44)
O4: at (0.55, 1.49, 1.23); force (-0.62, 0.04, 2.13)
C5: at (0.83, 0.92, 0.08); force (4.49, -1.94, 2.58)
O6: at (1.80, 0.18, -0.08); force (-0.39, -0.09, 0.10)
O7: at (0.06, 1.30, -0.79); force (-3.56, 1.46, -5.25)
C8: at (0.35, 0.80, -2.18); force (0.47, 1.23, -0.47)
N9: at (0.16, -0.59, -2.26); force (-2.06, 0.94, -1.48)
C10: at (-1.02, -1.15, -2.74); force (-0.15, 1.29, 1.10)
C11: at (-1.07, -2.68, -2.70); force (-1.80, 2.60, 7.27)
O12: at (-1.93, -0.40, -3.06); force (0.47, -1.39, -0.25)
H13: at (-0.63, -0.15, 4.14); force (0.24, 1.77, -0.09)
H14: at (-1.44, 1.19, 3.24); force (0.62, 0.01, -0.06)
H15: at (-1.30, 1.32, 4.93); force (0.74, 0.06, 0.02)
H16: at (1.31, -0.02, 2.51); force (-0.18, -0.24, -0.26)
H17: at (2.42, 1.40, 2.12); force (-1.80, -0.77, 0.86)
H18: at (1.41, 1.09, -2.42); force (-1.29, -0.42, 0.55)
H19: at (-0.36, 1.32, -2.90); force (0.67, -0.55, 1.41)
H20: at (0.83, -1.15, -1.89); force (2.16, -1.72, 1.14)
H21: at (-1.12, -2.95, -3.62); force (-0.37, -2.41, -5.87)
H22: at (-0.26, -3.13, -2.12); force (0.05, 0.18, -0.49)
H23: at (-2.05, -2.93, -2.11); force (1.79, 0.38, -1.48)

**C=CC[C@@H](c1ccccc1)c1ccc(C#N)cc1**

Energy above the relaxed shape: 3.33 eV

C1: at (-1.73, -3.17, 0.98); force (2.44, 1.05, -0.06)
C2: at (-0.44, -2.76, 1.28); force (-2.67, 0.44, -4.37)
C3: at (0.46, -1.99, 0.11); force (-1.73, -5.01, 3.81)
C4: at (0.62, -0.64, 0.58); force (1.78, 4.56, -0.41)
C5: at (1.69, 0.04, -0.30); force (-0.33, 2.21, 2.72)
C6: at (2.16, -0.45, -1.45); force (-1.51, -4.11, -1.87)
C7: at (3.09, 0.13, -2.21); force (2.77, 3.85, -0.98)
C8: at (3.67, 1.39, -1.79); force (-0.40, -2.56, -1.25)
C9: at (3.28, 1.87, -0.58); force (-0.01, 3.79, 1.10)
C10: at (2.24, 1.27, 0.09); force (-0.53, 0.09, 4.04)
C11: at (-0.61, 0.32, 0.50); force (-0.19, -2.54, -1.53)
C12: at (-1.33, 0.61, 1.63); force (1.88, -1.01, 3.57)
C13: at (-2.53, 1.24, 1.64); force (-2.33, 1.24, -3.42)
C14: at (-3.10, 1.55, 0.33); force (-0.06, 0.78, 3.35)
C15: at (-4.34, 2.34, 0.21); force (12.98, -8.86, 0.25)
N16: at (-5.22, 2.94, 0.24); force (-12.02, 8.15, 0.13)
C17: at (-2.34, 1.26, -0.76); force (-4.06, 1.77, -5.32)
C18: at (-1.22, 0.58, -0.77); force (4.20, -1.24, 2.52)
H19: at (-2.34, -3.62, 1.70); force (-0.51, -0.52, 1.01)
H20: at (-2.24, -3.05, 0.02); force (0.65, 0.11, 0.06)
H21: at (-0.10, -2.85, 2.27); force (0.77, -0.09, 1.07)
H22: at (1.38, -2.66, 0.16); force (-0.63, 1.34, -0.59)
H23: at (-0.09, -2.12, -0.81); force (-0.02, 0.04, -0.43)
H24: at (1.03, -0.53, 1.60); force (-0.46, -0.57, -0.44)
H25: at (1.73, -1.43, -1.79); force (0.51, 0.97, 0.14)
H26: at (3.41, -0.21, -3.18); force (-0.10, -0.55, -0.09)
H27: at (4.42, 1.89, -2.39); force (0.06, 0.00, -0.12)
H28: at (3.62, 2.95, -0.22); force (-0.48, -2.63, -0.71)
H29: at (2.01, 1.67, 1.20); force (0.22, -0.78, -2.79)
H30: at (-0.89, 0.29, 2.67); force (-0.69, 0.62, -2.02)
H31: at (-3.08, 1.52, 2.50); force (-0.23, 0.00, 0.86)
H32: at (-2.78, 1.54, -1.83); force (0.79, -0.45, 2.42)
H33: at (-0.64, 0.35, -1.63); force (-0.06, -0.09, -0.65)

**C=C[C@@H](Cl)O/C=C\C(C)C**

Energy above the relaxed shape: 0.43 eV

C1: at (1.36, 0.28, -4.17); force (-1.34, -2.40, 1.14)
C2: at (0.53, -0.21, -3.19); force (1.84, 1.24, -2.51)
C3: at (-0.15, 0.66, -2.25); force (-0.16, 2.75, -0.78)
Cl4: at (-1.96, 0.64, -2.58); force (0.13, -0.12, 0.09)
O5: at (0.14, 0.29, -0.99); force (0.17, -0.92, 1.39)
C6: at (-0.23, 1.16, -0.01); force (-0.55, 1.57, 0.44)
C7: at (-0.36, 0.80, 1.27); force (-0.27, -0.68, -0.70)
C8: at (-0.21, -0.60, 1.80); force (1.14, 0.44, -1.32)
C9: at (0.97, -0.61, 2.75); force (2.00, -0.82, -0.95)
C10: at (-1.44, -1.06, 2.49); force (-1.74, 1.16, 0.37)
H11: at (1.52, 1.30, -4.32); force (0.23, 1.17, -0.08)
H12: at (1.81, -0.44, -4.86); force (-0.08, 0.46, 0.29)
H13: at (0.37, -1.24, -3.13); force (-0.24, -1.12, 0.26)
H14: at (0.13, 1.76, -2.40); force (-0.41, -1.38, 0.00)
H15: at (-0.44, 2.21, -0.36); force (0.32, -1.11, 0.35)
H16: at (-0.66, 1.55, 1.98); force (0.02, 0.37, 0.09)
H17: at (0.02, -1.26, 0.92); force (-0.24, 0.48, 0.88)
H18: at (1.15, -1.60, 3.17); force (-0.12, -0.14, -0.12)
H19: at (0.84, 0.02, 3.59); force (-0.33, 0.88, 0.73)
H20: at (1.95, -0.31, 2.25); force (-1.36, -0.26, 0.47)
H21: at (-1.33, -2.02, 2.88); force (0.30, -1.51, 0.56)
H22: at (-2.34, -1.07, 1.86); force (0.33, 0.11, -0.07)
H23: at (-1.72, -0.41, 3.36); force (0.36, -0.18, -0.53)

**O=C(O)c1ccc(C2CC2)[nH]1**

Energy above the relaxed shape: 11.84 eV

O1: at (1.38, -2.14, 2.86); force (0.60, 6.49, -1.60)
C2: at (1.69, -0.87, 2.51); force (-2.37, -7.65, 0.34)
O3: at (2.76, -0.35, 2.79); force (6.88, 2.02, 4.41)
C4: at (1.15, -0.02, 1.48); force (0.49, -1.07, 2.00)
C5: at (1.39, 1.17, 0.90); force (1.55, 1.35, -0.97)
C6: at (0.26, 1.23, -0.30); force (15.32, 15.97, 2.27)
C7: at (-0.38, 0.31, -0.07); force (-12.34, -16.79, 2.61)
C8: at (-1.65, 0.06, -0.87); force (16.60, 0.68, -10.62)
C9: at (-1.29, -0.91, -2.22); force (-25.84, 11.92, 7.85)
C10: at (-1.67, 0.55, -2.38); force (-7.91, -4.87, 4.02)
N11: at (0.15, -0.62, 0.98); force (-9.32, -1.57, -7.00)
H12: at (3.27, -0.78, 3.55); force (-1.07, 0.17, -1.33)
H13: at (2.32, 1.75, 1.26); force (-1.87, -0.47, -1.16)
H14: at (0.23, 2.24, -0.55); force (-0.80, 0.69, -1.64)
H15: at (-2.36, -0.08, -0.44); force (-14.35, -3.04, 8.10)
H16: at (-0.62, -1.28, -2.45); force (20.27, -10.51, -6.33)
H17: at (-2.33, -1.36, -2.43); force (2.30, -0.59, 0.25)
H18: at (-2.80, 0.84, -2.64); force (2.97, -0.64, -0.05)
H19: at (-0.94, 1.06, -2.58); force (6.34, 5.77, -2.28)
H20: at (-0.42, -1.55, 0.96); force (2.54, 2.14, 1.11)

**CSCC(=O)SCC(F)F**

Energy above the relaxed shape: 6.06 eV

C1: at (2.19, 1.83, -1.70); force (-13.78, 0.12, 3.08)
S2: at (1.77, 0.22, -2.22); force (0.37, -2.93, -1.22)
C3: at (-0.07, -0.15, -2.01); force (3.97, 19.01, 9.67)
C4: at (-0.14, -0.09, -0.51); force (-3.33, 2.96, 3.69)
O5: at (-0.42, 1.04, 0.27); force (2.16, -6.08, -4.50)
S6: at (-0.30, -1.77, 0.18); force (0.70, 0.38, -3.97)
C7: at (-0.51, -1.45, 1.80); force (1.84, 4.01, 3.78)
C8: at (-1.90, -0.98, 2.15); force (2.16, 0.60, 5.38)
F9: at (-2.70, -1.95, 2.25); force (-2.60, -2.09, -2.20)
F10: at (-1.91, -0.77, 3.75); force (1.13, 1.03, -2.79)
H11: at (1.82, 1.93, -0.63); force (1.23, 0.28, -1.08)
H12: at (3.04, 2.03, -1.93); force (10.21, 2.01, -2.18)
H13: at (1.48, 2.52, -2.30); force (1.29, -0.64, 0.95)
H14: at (-0.62, 0.85, -2.38); force (0.94, -2.41, 0.55)
H15: at (-0.24, -0.83, -2.48); force (-3.49, -13.90, -8.70)
H16: at (-0.20, -2.28, 2.44); force (-0.19, 0.30, -0.21)
H17: at (0.24, -0.47, 1.99); force (-1.98, -2.57, 0.02)
H18: at (-2.18, -0.02, 1.74); force (-0.62, -0.08, -0.25)